**Bonds broken and formed, calculated (gas phase, 298.15 K, bond dissociation enthalpies in kJ/mol, ±3 kJ/mol)**

O=[N+]([O-])CC=Cc1cccc(Cl)c1 + ClCl -> O=[N+]([O-])C(Cl)C=Cc1cccc(Cl)c1 + Cl; broken C-H in O=[N+]([O-])CC=Cc1cccc(Cl)c1 331.9, Cl-Cl in ClCl 242.0; formed C-Cl in O=[N+]([O-])C(Cl)C=Cc1cccc(Cl)c1 246.1, H-Cl in Cl 431.1; ΔH 573.9 - 677.2 = -103.3 kJ/mol